Calculated bond dissociation enthalpies (isolated molecules, 298.15 K, some bonds left out, ±1.9 kJ/mol)

CCC=CC(=O)OO:

| bond | radicals formed | bond dissociation enthalpy (kJ/mol) |
| --- | --- | --- |
| O-O | CCC=CC([O])=O + [OH] (hydroxyl radical) | 193 |
| C-C | [CH3] (methyl radical) + [CH2]C=CC(=O)OO | 310 |
| C-O | CCC=C[C]=O + [O]O | 344 |
| C-H | C[CH]C=CC(=O)OO + [H] (hydrogen atom) | 344 |
| O-H | CCC=CC(=O)O[O] + [H] (hydrogen atom) | 407 |
| C-H | [CH2]CC=CC(=O)OO + [H] (hydrogen atom) | 429 |
| C-C | [CH2]C (ethyl radical) + [CH]=CC(=O)OO | 436 |
| C-H | CC[C]=CC(=O)OO + [H] (hydrogen atom) | 458 |
| C-H | CCC=[C]C(=O)OO + [H] (hydrogen atom) | 475 |

COc1ccc(Cl)s1:

| bond | radicals formed | bond dissociation enthalpy (kJ/mol) |
| --- | --- | --- |
| C-O | [CH3] (methyl radical) + [O]c1ccc(Cl)s1 | 201 |
| C-Cl | COc1cc[c]s1 + [Cl] (chlorine atom) | 410 |
| C-H | [CH2]Oc1ccc(Cl)s1 + [H] (hydrogen atom) | 412 |
| C-O | C[O] (methoxy radical) + Clc1cc[c]s1 | 428 |
| C-H | COc1[c]cc(Cl)s1 + [H] (hydrogen atom) | 486 |
| C-H | COc1c[c]c(Cl)s1 + [H] (hydrogen atom) | 488 |

C#CCCNC(C)=O:

| bond | radicals formed | bond dissociation enthalpy (kJ/mol) |
| --- | --- | --- |
| C-C | C#C[CH2] + [CH2]NC(C)=O | 307 |
| C-C | C#CCCN[C]=O + [CH3] (methyl radical) | 372 |
| C-H | C#C[CH]CNC(C)=O + [H] (hydrogen atom) | 380 |
| C-H | C#CC[CH]NC(C)=O + [H] (hydrogen atom) | 394 |
| C-N | C#CCC[NH] + C[C]=O (acetyl radical) | 406 |
| C-N | C#CC[CH2] + CC([NH])=O | 408 |
| C-H | C#CCCNC([CH2])=O + [H] (hydrogen atom) | 412 |
| N-H | C#CCC[N]C(C)=O + [H] (hydrogen atom) | 454 |
| C-C | [C]#C + [CH2]CNC(C)=O | 530 |
| C-H | [C]#CCCNC(C)=O + [H] (hydrogen atom) | 556 |

N#CCC(=O)C=CCS:

| bond | radicals formed | bond dissociation enthalpy (kJ/mol) |
| --- | --- | --- |
| C-S | [CH2]C=CC(=O)CC#N + [SH] (sulfanyl radical) | 236 |
| C-C | [CH2]C#N + O=[C]C=CCS | 310 |
| C-H | N#CCC(=O)C=C[CH]S + [H] (hydrogen atom) | 325 |
| S-H | N#CCC(=O)C=CC[S] + [H] (hydrogen atom) | 367 |
| C-H | N#C[CH]C(=O)C=CCS + [H] (hydrogen atom) | 372 |
| C-C | [CH]=CC(=O)CC#N + [CH2]S | 400 |
| C-C | N#CC[C]=O + [CH]=CCS | 413 |
| C-H | N#CCC(=O)[C]=CCS + [H] (hydrogen atom) | 450 |
| C-H | N#CCC(=O)C=[C]CS + [H] (hydrogen atom) | 454 |
| C-C | [C]#N + [CH2]C(=O)C=CCS | 471 |

O=C(C[N+](=O)[O-])C(O)CCO:

| bond | radicals formed | bond dissociation enthalpy (kJ/mol) |
| --- | --- | --- |
| C-N | [CH2]C(=O)C(O)CCO + O=[N+][O-] | 218 |
| C-C | O=C([CH]O)C[N+](=O)[O-] + [CH2]CO | 309 |
| C-H | O=C(C[N+](=O)[O-])[C](O)CCO + [H] (hydrogen atom) | 328 |
| C-C | O=[C]C[N+](=O)[O-] + O[CH]CCO | 345 |
| C-C | O=[C]C(O)CCO + [CH2][N+](=O)[O-] | 348 |
| C-O | O=C([CH]CCO)C[N+](=O)[O-] + [OH] (hydroxyl radical) | 373 |
| C-C | [CH2]C(O)C(=O)C[N+](=O)[O-] + [CH2]O | 379 |
| C-H | O=C([CH][N+](=O)[O-])C(O)CCO + [H] (hydrogen atom) | 403 |
| C-H | O=C(C[N+](=O)[O-])C(O)C[CH]O + [H] (hydrogen atom) | 406 |
| C-O | [CH2]CC(O)C(=O)C[N+](=O)[O-] + [OH] (hydroxyl radical) | 409 |
| C-H | O=C(C[N+](=O)[O-])C(O)[CH]CO + [H] (hydrogen atom) | 425 |
| O-H | [O]CCC(O)C(=O)C[N+](=O)[O-] + [H] (hydrogen atom) | 444 |
| O-H | [O]C(CCO)C(=O)C[N+](=O)[O-] + [H] (hydrogen atom) | 457 |

CSCOC[N+](=O)[O-]:

| bond | radicals formed | bond dissociation enthalpy (kJ/mol) |
| --- | --- | --- |
| C-N | [CH2]OCSC + O=[N+][O-] | 248 |
| C-S | C[S] + [CH2]OC[N+](=O)[O-] | 309 |
| C-S | [CH3] (methyl radical) + O=[N+]([O-])COC[S] | 312 |
| C-O | [CH2]SC + [O]C[N+](=O)[O-] | 339 |
| C-O | CSC[O] + [CH2][N+](=O)[O-] | 359 |
| C-H | CSCO[CH][N+](=O)[O-] + [H] (hydrogen atom) | 395 |
| C-H | [CH2]SCOC[N+](=O)[O-] + [H] (hydrogen atom) | 399 |
| C-H | CS[CH]OC[N+](=O)[O-] + [H] (hydrogen atom) | 400 |